# Reaction enthalpies from bond strengths, calculated (gas phase, 298.15 K, bond dissociation enthalpies in kcal/mol, machine-learned potential, ±0.5 kcal/mol)

CNc1cnc[nH]1 + F -> CNF + c1c[nH]cn1
Broken: N-C in CNc1cnc[nH]1 105.0, F-H in F 136.3
Formed: N-F in CNF 70.7, C-H in c1c[nH]cn1 120.4
ΔH = 241.3 - 191.1 = 50.2 kcal/mol

CNc1cncc(SC)n1 + ClCl -> CSc1cncc(NCCl)n1 + Cl
Broken: C-H in CNc1cncc(SC)n1 91.5, Cl-Cl in ClCl 57.8
Formed: C-Cl in CSc1cncc(NCCl)n1 78.0, H-Cl in Cl 103.0
ΔH = 149.3 - 181.0 = -31.7 kcal/mol